**Car of single atoms of Mg and O, Mg11O15, calculated**

Start (Å):
O -6.49 -0.01 -0.03
Mg -4.58 0.01 -0.09
Mg -2.65 -0.01 -0.01
Mg -0.73 -0.09 -0.03
O 1.11 -0.01 -0.01
O 3.06 -0.02 -0.08
O 5.01 0.08 0.01
O 6.61 0.42 -0.02
Mg 6.51 2.27 -0.05
O 4.97 2.55 -0.02
O 3.16 2.91 -0.08
O 2.11 4.61 0.03
O 0.73 5.16 -0.10
O -1.13 5.11 -0.05
Mg -2.78 4.72 -0.06
Mg -3.82 3.07 0.05
Mg -5.33 2.55 0.02
Mg -6.46 1.92 0.05
Mg -2.07 -1.85 0.03
O -5.74 -1.93 0.02
O -4.77 -3.42 -0.09
O -2.96 -3.58 -0.10
O 5.62 -1.92 0.00
Mg 2.05 -1.94 -0.05
O 3.07 -3.52 -0.05
Mg 4.83 -3.48 0.03

Relaxed: Mg11O13 and O2
Energy released: 1473 kcal/mol, ±2%

Relaxed positions (Å):
O (-7.81, -0.67, 0.11); Mg (-6.91, -2.21, 0.12); Mg (-4.52, 2.12, 0.11); Mg (-2.40, -0.37, 0.12); O (-0.51, 0.23, 0.01); O (-0.14, 1.75, 0.06); O (6.68, -1.07, -0.43); O (6.60, -0.28, 0.85); Mg (8.00, 0.56, -0.28); O (9.12, 2.14, -0.16); O (9.88, 1.00, -0.32); O (5.50, 2.53, 0.33); O (4.94, 3.52, -0.09); O (-3.35, 3.69, 0.07); Mg (-4.51, 5.16, 0.02); Mg (-1.88, 2.54, 0.12); Mg (-7.26, 4.10, -0.01); Mg (-7.39, 1.08, 0.08); Mg (-3.94, -2.75, 0.12); O (-5.59, -3.17, 1.27); O (-5.51, -4.12, 0.12); O (-5.59, -3.17, -1.04); O (6.49, 0.02, -1.45); Mg (1.39, 0.58, -0.06); O (3.14, 0.30, -0.13); Mg (4.91, 0.09, -0.20)

Heated to 2200 K, 1.5 ps at each temperature: Mg10O13, O2 (oxygen) and Mg

**Pair of linked rings of single atoms of H and N, H12N12**

Start (Å):
N 1.88 0.01 0.06
H 1.61 1.03 0.05
N 0.90 1.55 0.15
H 0.02 1.90 -0.05
N -1.03 1.76 -0.01
H -1.51 0.96 0.10
N -1.74 0.08 -0.03
H -1.65 -0.97 -0.03
N -1.01 -1.72 0.01
H -0.07 -1.87 -0.08
N 0.85 -1.60 0.04
H 1.63 -0.89 -0.01
N 3.77 0.06 0.06
H 3.49 -0.01 0.88
N 2.76 -0.13 1.61
H 1.95 0.05 1.87
N 1.00 -0.03 1.56
H 0.45 -0.02 0.94
N 0.02 0.01 -0.02
H 0.31 -0.04 -0.85
N 0.99 0.07 -1.75
H 1.89 0.01 -1.73
N 2.83 -0.03 -1.45
H 3.54 0.08 -0.97

Relaxed: H3N3, 2 H3N2, HN2, H2N and N2 (nitrogen)
Energy released: 1784 kcal/mol, ±2%

Heated to 2200 K, 1.5 ps at each temperature: H5N3, H3N3, H3N2, 2 N2 and H

**Spider of single atoms of C, H, N and O, C10H9N9O10**

Start (Å):
C 1.35 -0.09 -0.10
O -0.33 1.25 -0.02
H -1.08 0.60 -0.02
C -0.96 -0.46 0.03
N -0.33 -1.16 0.01
O 0.81 -1.02 -0.00
H 2.31 0.98 0.61
C 3.25 1.35 0.90
N 3.80 1.58 0.02
O 4.70 1.99 -0.75
H 0.86 2.30 0.50
C 1.23 3.16 0.95
N 1.60 3.98 0.12
O 1.90 4.65 -0.97
H -0.96 2.25 0.71
C -1.28 3.09 1.04
N -1.76 3.88 0.10
O -1.91 4.64 -0.82
H -2.27 0.91 0.63
C -3.18 1.27 1.03
N -3.98 1.52 0.05
O -4.71 1.86 -0.88
H -2.29 -0.93 0.65
C -3.26 -1.42 0.94
N -3.98 -1.73 -0.01
O -4.64 -1.91 -0.94
H -0.96 -2.17 0.58
C -1.37 -3.23 0.99
N -1.59 -3.83 0.08
O -1.86 -4.65 -0.96
H 0.99 -2.20 0.60
C 1.35 -3.23 0.94
N 1.65 -4.06 0.08
O 2.00 -4.65 -0.87
H 2.25 -0.79 0.55
C 3.35 -1.32 1.02
N 3.87 -1.62 0.08
O 4.77 -1.93 -0.80

Relaxed: 9 CHNO and CO
Energy released: 935 kcal/mol, ±2%

**Spring of single atoms of Cl and Na, Na12Cl12**

Start (Å):
Na 2.90 2.26 0.49
Cl 1.11 3.58 1.10
Na -1.42 3.53 1.58
Cl -3.19 1.85 1.96
Na -3.70 -0.28 2.56
Cl -2.78 -2.61 3.02
Na -0.78 -3.76 3.51
Cl 1.66 -3.34 3.90
Na 3.26 -1.70 4.57
Cl 3.72 0.67 5.14
Na 2.52 2.70 5.55
Cl 0.41 3.75 5.99
Na -1.87 3.22 6.55
Cl -3.44 1.40 7.17
Na -3.59 -0.98 7.60
Cl -2.24 -3.00 8.05
Na -0.17 -3.83 8.48
Cl 2.32 -3.13 9.07
Na 3.54 -1.06 9.62
Cl 3.52 1.31 10.10
Na 2.00 3.22 10.59
Cl -0.22 3.71 11.11
Na -2.48 2.82 11.67
Cl -3.79 0.74 12.12

Relaxed: Na12Cl12
Energy released: 202 kcal/mol, ±2%

Relaxed positions (Å):
Na 0.76 -0.78 3.41
Cl 0.36 1.88 3.24
Na -0.44 4.36 3.50
Cl -2.93 3.95 4.03
Na -2.23 1.39 4.00
Cl -1.88 -1.28 3.97
Na -0.99 -3.74 4.12
Cl 1.46 -3.35 3.41
Na 1.99 -3.19 6.03
Cl 1.51 -0.54 5.98
Na 0.90 2.08 5.97
Cl 0.43 4.79 5.93
Na -2.22 4.11 6.60
Cl -1.74 1.46 6.64
Na -1.13 -1.15 6.65
Cl -0.65 -3.87 6.71
Na 0.23 -3.43 9.14
Cl 2.71 -3.02 8.59
Na 2.01 -0.46 8.61
Cl 1.65 2.20 8.66
Na 0.75 4.66 8.53
Cl -1.70 4.26 9.21
Na -0.99 1.70 9.21
Cl -0.58 -0.95 9.38

**Stick-man of single atoms of C, C19**

Start (Å):
C 1.29 0.07 -0.05
C 0.70 1.19 0.04
C -0.70 1.19 0.03
C -1.28 0.01 -0.04
C -0.74 -1.17 -0.04
C 0.58 -1.26 -0.00
C 0.00 -2.81 0.03
C 0.02 -4.17 0.03
C 0.04 -5.45 0.03
C -3.19 -0.86 -0.00
C -1.97 -1.48 -0.04
C 1.76 -1.96 -0.08
C 3.22 -1.46 0.02
C -2.23 -9.12 0.03
C -1.54 -8.13 -0.03
C -1.08 -7.12 0.07
C 1.00 -7.04 0.03
C 1.52 -8.08 0.02
C 2.40 -9.15 0.00

Relaxed: C19
Energy released: 19.8 eV, ±2%

Relaxed positions (Å):
C (1.47, 0.23, 0.04); C (0.66, 1.19, 0.03); C (-0.69, 1.17, -0.00); C (-1.14, -0.12, -0.01); C (-0.28, -1.20, 0.01); C (1.09, -1.14, 0.03); C (1.44, -3.63, 0.03); C (0.84, -4.68, 0.02); C (0.07, -5.87, -0.00); C (-1.74, -2.64, -0.03); C (-1.87, -1.35, -0.03); C (1.98, -2.31, 0.04); C (3.30, -2.36, 0.07); C (-3.79, -6.57, 0.01); C (-2.52, -6.30, 0.01); C (-1.29, -5.97, 0.01); C (0.52, -7.16, -0.03); C (0.73, -8.41, -0.05); C (1.02, -9.68, -0.08)

**Wheel of single atoms of F and Li, Li21F5**

Start (Å):
Li 4.27 1.53 -0.04
Li 3.45 2.89 -0.00
Li 2.40 4.05 0.04
Li 0.81 4.46 -0.03
Li -0.93 4.43 -0.01
Li -2.24 4.10 0.06
Li -3.48 2.83 -0.01
Li -4.24 1.50 0.04
Li -4.64 -0.00 -0.01
Li -4.29 -1.58 0.08
Li -3.51 -2.92 -0.06
Li -2.23 -4.09 -0.00
Li -0.76 -4.53 -0.00
Li 0.76 -4.59 -0.03
Li 2.37 -4.05 -0.02
Li 3.49 -2.84 0.09
Li 4.21 -1.57 -0.13
F -3.12 -0.03 0.07
F -1.67 -0.21 0.01
F -0.00 0.06 -0.02
F 1.50 -0.06 -0.02
F 3.13 0.04 0.06
Li 0.08 -3.01 -0.07
Li 0.01 -1.64 -0.09
Li -0.00 1.53 -0.01
Li -0.04 3.05 0.02

Relaxed: Li21F5
Energy released: 1640 kcal/mol, ±2%

Heated to 2200 K, 1.5 ps at each temperature: Li6F2, Li3F2, 2 Li3, LiF, 2 Li2 and Li